## Acidities, calculated (isolated molecules, 298.15 K, ±2 kJ/mol)

### OB(O)c1csc(S)n1

ion formed          atom  deprotonation enthalpy (kJ/mol)
OB(O)c1csc([S-])n1  S     1362
[O-]B(O)c1csc(S)n1  O     1482

### OB(O)c1nccc(C(O)c2ccccc2)n1

ion formed                      atom  deprotonation enthalpy (kJ/mol)
[O-]B(O)c1nccc(C(O)c2ccccc2)n1  O     1479
[O-]C(c1ccccc1)c1ccnc(B(O)O)n1  O     1481

### OB(O)c1ncnc(Br)c1Br

ion formed              atom  deprotonation enthalpy (kJ/mol)
[O-]B(O)c1ncnc(Br)c1Br  O     1441

### OB(O)c1ncncn1

ion formed        atom  deprotonation enthalpy (kJ/mol)
[O-]B(O)c1ncncn1  O     1474